Calculated bond strengths (gas phase, 298.15 K, some bonds left out, ±0.02 eV)

CCC(C)(CCO)CC(=O)c1cc[nH]n1:

bond	radicals formed	bond dissociation enthalpy (eV)
C-C	methyl radical, [CH3] + [CH2]C(C)(CCO)CC(=O)c1cc[nH]n1	3.856
C-C	ethyl radical, [CH2]C + C[C](CCO)CC(=O)c1cc[nH]n1	3.569
C-C	CC[C](CCO)CC(=O)c1cc[nH]n1 + methyl radical, [CH3]	3.676
C-C	CC[C](C)CC(=O)c1cc[nH]n1 + [CH2]CO	3.749
C-C	[CH2]C(C)(CC)CC(=O)c1cc[nH]n1 + [CH2]O	3.827
C-O	[CH2]CC(C)(CC)CC(=O)c1cc[nH]n1 + hydroxyl radical, [OH]	4.140
C-C	CC[C](C)CCO + [CH2]C(=O)c1cc[nH]n1	3.515
C-C	[CH2]C(C)(CC)CCO + O=[C]c1cc[nH]n1	3.856
C-C	CCC(C)(C[C]=O)CCO + [c]1cc[nH]n1	4.592
C-H	[CH2]CC(C)(CCO)CC(=O)c1cc[nH]n1 + hydrogen atom, [H]	4.361
C-H	C[CH]C(C)(CCO)CC(=O)c1cc[nH]n1 + hydrogen atom, [H]	4.279
C-H	[CH2]C(CC)(CCO)CC(=O)c1cc[nH]n1 + hydrogen atom, [H]	4.417
C-H	CCC(C)([CH]CO)CC(=O)c1cc[nH]n1 + hydrogen atom, [H]	4.241
C-H	CCC(C)(C[CH]O)CC(=O)c1cc[nH]n1 + hydrogen atom, [H]	3.971
O-H	CCC(C)(CC[O])CC(=O)c1cc[nH]n1 + hydrogen atom, [H]	4.656
C-H	CCC(C)([CH]C(=O)c1cc[nH]n1)CCO + hydrogen atom, [H]	4.039
C-H	CCC(C)(CCO)CC(=O)c1[c]c[nH]n1 + hydrogen atom, [H]	5.297
C-H	CCC(C)(CCO)CC(=O)c1c[c][nH]n1 + hydrogen atom, [H]	5.197
N-H	CCC(C)(CCO)CC(=O)C1=N[N]C=C1 + hydrogen atom, [H]	4.763

CP(C)C1C(=O)OCC1C=O:

bond	radicals formed	bond dissociation enthalpy (eV)
C-P	methyl radical, [CH3] + C[P]C1C(=O)OCC1C=O	3.233
C-P	C[P]C + O=CC1[CH]C(=O)OC1	3.033
C-C	CP(C)C1[CH]COC1=O + formyl radical, [CH]=O	3.424
C-H	[CH2]P(C)C1C(=O)OCC1C=O + hydrogen atom, [H]	4.300
C-H	CP(C)[C]1C(=O)OCC1C=O + hydrogen atom, [H]	3.820
C-H	CP(C)C1C(=O)O[CH]C1C=O + hydrogen atom, [H]	4.153
C-H	CP(C)C1[C](C=O)COC1=O + hydrogen atom, [H]	3.738
C-H	CP(C)C1C(=O)OCC1[C]=O + hydrogen atom, [H]	3.918

CSCC=Cc1cccc(Br)c1:

bond	radicals formed	bond dissociation enthalpy (eV)
C-S	methyl radical, [CH3] + [S]CC=Cc1cccc(Br)c1	3.255
C-S	C[S] + [CH2]C=Cc1cccc(Br)c1	2.393
C-C	[CH2]SC + [CH]=Cc1cccc(Br)c1	4.107
C-C	[CH]=CCSC + Brc1c[c]ccc1	5.084
C-Br	CSCC=Cc1c[c]ccc1 + bromine atom, [Br]	3.558
C-H	[CH2]SCC=Cc1cccc(Br)c1 + hydrogen atom, [H]	4.082
C-H	CS[CH]C=Cc1cccc(Br)c1 + hydrogen atom, [H]	3.400
C-H	CSC[C]=Cc1cccc(Br)c1 + hydrogen atom, [H]	4.741
C-H	CSCC=[C]c1cccc(Br)c1 + hydrogen atom, [H]	4.521
C-H	CSCC=Cc1[c]ccc(Br)c1 + hydrogen atom, [H]	4.891
C-H	CSCC=Cc1c[c]cc(Br)c1 + hydrogen atom, [H]	4.888
C-H	CSCC=Cc1cc[c]c(Br)c1 + hydrogen atom, [H]	4.962
C-H	CSCC=Cc1[c]c(Br)ccc1 + hydrogen atom, [H]	4.952

NCCC=CCS:

bond	radicals formed	bond dissociation enthalpy (eV)
C-N	amino radical, [NH2] + [CH2]CC=CCS	3.766
C-C	[CH2]N + [CH2]C=CCS	2.951
C-C	[CH2]CN + [CH]=CCS	4.436
C-C	[CH]=CCCN + [CH2]S	4.139
C-S	[CH2]C=CCCN + sulfanyl radical, [SH]	2.635
N-H	[NH]CCC=CCS + hydrogen atom, [H]	4.343
C-H	N[CH]CC=CCS + hydrogen atom, [H]	4.012
C-H	NC[CH]C=CCS + hydrogen atom, [H]	3.743
C-H	NCC[C]=CCS + hydrogen atom, [H]	4.685
C-H	NCCC=[C]CS + hydrogen atom, [H]	4.716
C-H	NCCC=C[CH]S + hydrogen atom, [H]	3.628
S-H	NCCC=CC[S] + hydrogen atom, [H]	3.799

Cc1cccc(C(=O)CCc2ccccc2)c1:

bond	radicals formed	bond dissociation enthalpy (eV)
C-C	methyl radical, [CH3] + O=C(CCc1ccccc1)c1c[c]ccc1	4.486
C-C	Cc1c[c]ccc1 + O=[C]CCc1ccccc1	4.256
C-C	Cc1cccc([C]=O)c1 + [CH2]Cc1ccccc1	3.688
C-C	[CH2]C(=O)c1cccc(C)c1 + benzyl radical, [CH2]c1ccccc1	3.157
C-C	[CH2]CC(=O)c1cccc(C)c1 + phenyl radical, [c]1ccccc1	4.470
C-H	[CH2]c1cccc(C(=O)CCc2ccccc2)c1 + hydrogen atom, [H]	3.909
C-H	Cc1[c]ccc(C(=O)CCc2ccccc2)c1 + hydrogen atom, [H]	4.881
C-H	Cc1c[c]cc(C(=O)CCc2ccccc2)c1 + hydrogen atom, [H]	4.877
C-H	Cc1cc[c]c(C(=O)CCc2ccccc2)c1 + hydrogen atom, [H]	4.863
C-H	Cc1cccc(C(=O)[CH]Cc2ccccc2)c1 + hydrogen atom, [H]	3.986
C-H	Cc1cccc(C(=O)C[CH]c2ccccc2)c1 + hydrogen atom, [H]	3.831
C-H	Cc1cccc(C(=O)CCc2[c]cccc2)c1 + hydrogen atom, [H]	4.876
C-H	Cc1cccc(C(=O)CCc2c[c]ccc2)c1 + hydrogen atom, [H]	4.887
C-H	Cc1cccc(C(=O)CCc2cc[c]cc2)c1 + hydrogen atom, [H]	4.896
C-H	Cc1[c]c(C(=O)CCc2ccccc2)ccc1 + hydrogen atom, [H]	4.818

CC(C)CC(=O)C=C(O)C1CO1:

bond	radicals formed	bond dissociation enthalpy (eV)
C-C	methyl radical, [CH3] + C[CH]CC(=O)C=C(O)C1CO1	3.839
C-C	isopropyl radical, C[CH]C + [CH2]C(=O)C=C(O)C1CO1	3.562
C-C	[CH2]C(C)C + O=[C]C=C(O)C1CO1	3.863
C-C	CC(C)C[C]=O + [CH]=C(O)C1CO1	4.727
C-O	CC(C)CC(=O)C=[C]C1CO1 + hydroxyl radical, [OH]	5.236
C-H	[CH2]C(C)CC(=O)C=C(O)C1CO1 + hydrogen atom, [H]	4.423
C-H	C[C](C)CC(=O)C=C(O)C1CO1 + hydrogen atom, [H]	4.178
C-H	CC(C)[CH]C(=O)C=C(O)C1CO1 + hydrogen atom, [H]	3.961
C-H	CC(C)CC(=O)[C]=C(O)C1CO1 + hydrogen atom, [H]	5.094
O-H	CC(C)CC(=O)C=C([O])C1CO1 + hydrogen atom, [H]	4.212
C-H	CC(C)CC(=O)C=C(O)[C]1CO1 + hydrogen atom, [H]	4.208
C-H	CC(C)CC(=O)C=C(O)C1[CH]O1 + hydrogen atom, [H]	4.524

SC1CCC(c2ccccc2)CC1:

bond	radicals formed	bond dissociation enthalpy (eV)
C-S	sulfanyl radical, [SH] + [CH]1CCC(c2ccccc2)CC1	3.255
C-C	SC1CC[CH]CC1 + phenyl radical, [c]1ccccc1	4.422
S-H	[S]C1CCC(c2ccccc2)CC1 + hydrogen atom, [H]	3.804
C-H	S[C]1CCC(c2ccccc2)CC1 + hydrogen atom, [H]	4.043
C-H	SC1[CH]CC(c2ccccc2)CC1 + hydrogen atom, [H]	4.317
C-H	SC1C[CH]C(c2ccccc2)CC1 + hydrogen atom, [H]	4.289
C-H	SC1CC[C](c2ccccc2)CC1 + hydrogen atom, [H]	3.841
C-H	SC1CCC(c2[c]cccc2)CC1 + hydrogen atom, [H]	4.849
C-H	SC1CCC(c2c[c]ccc2)CC1 + hydrogen atom, [H]	4.874
C-H	SC1CCC(c2cc[c]cc2)CC1 + hydrogen atom, [H]	4.896

CCC1CC1C(F)(F)F:

bond	radicals formed	bond dissociation enthalpy (eV)
C-C	methyl radical, [CH3] + [CH2]C1CC1C(F)(F)F	3.806
C-C	ethyl radical, [CH2]C + FC(F)(F)C1[CH]C1	4.309
C-C	CCC1[CH]C1 + F[C](F)F	4.792
C-F	CCC1CC1[C](F)F + fluorine atom, [F]	5.489
C-H	[CH2]CC1CC1C(F)(F)F + hydrogen atom, [H]	4.408
C-H	C[CH]C1CC1C(F)(F)F + hydrogen atom, [H]	4.228
C-H	CC[C]1CC1C(F)(F)F + hydrogen atom, [H]	4.653
C-H	CCC1[CH]C1C(F)(F)F + hydrogen atom, [H]	4.766
C-H	CCC1C[C]1C(F)(F)F + hydrogen atom, [H]	4.791